Computed geometry (gas phase, Å, at the energy minimum):

**COC(=O)C(=O)CCC(=O)O, C6H8O5**

19
C6H8O5
O -2.764 -0.461 -2.846
H -1.288 0.974 0.584
C -0.647 1.124 -0.284
O 0.951 0.806 2.029
C 2.743 -1.084 2.434
O 0.836 -0.547 -1.160
C 1.182 0.031 1.134
O 2.053 -0.965 1.182
H 2.031 -1.241 3.240
H -0.767 1.055 -2.445
C -2.192 -0.280 -1.641
H -2.140 1.826 -1.675
H -3.237 -1.302 -2.799
H 3.396 -1.940 2.322
C 0.474 0.120 -0.225
H 3.315 -0.182 2.632
C -1.423 1.011 -1.578
O -2.315 -1.063 -0.735
H -0.208 2.117 -0.169

Rotational constants (GHz): 2.789, 0.521, 0.499

**Cn1nc(C(=O)[C@@H]2N[C@H]3CN[C@H]3S2)cc1NS(=O)(=O)c1nccs1, C12H14N6O3S3**

38
C12H14N6O3S3
C 2.147 -0.182 1.045
C 2.024 -2.215 -0.440
H 1.269 -2.552 -1.141
N 4.146 0.188 -1.745
S 3.746 2.711 -1.469
C 0.035 0.347 0.883
H 3.307 2.627 -3.874
H -5.647 0.977 0.770
C 1.241 0.753 1.484
H 3.770 0.014 -3.822
H 2.931 -1.940 -0.976
H 1.419 1.590 2.134
O 4.126 2.105 1.480
N -5.356 -1.734 0.462
C -2.471 0.222 0.443
N -3.613 1.077 0.339
H 2.231 -3.012 0.274
C 3.820 0.682 -2.978
H -3.524 1.809 1.036
H -4.931 -2.633 0.278
C -4.659 -0.915 1.458
C -1.286 0.980 1.009
H 3.938 -1.211 1.120
N 1.486 -1.051 0.231
O 5.839 0.372 0.958
C -4.819 0.323 0.513
H -2.212 -0.252 -0.500
N 3.521 -0.306 1.284
S -2.873 -1.142 1.666
S 4.531 0.909 0.830
O -1.430 2.046 1.570
N 0.187 -0.755 0.142
C 3.577 2.027 -3.021
H -4.304 -0.885 -1.240
C -5.158 -0.706 -0.584
C 4.151 1.158 -0.875
H -5.118 -0.914 2.443
H -6.042 -0.509 -1.186

Rotational constants (GHz): 0.446, 0.090, 0.088